## Computed bond lengths and angles of CO[C@@H](CCl)N=O (isolated molecules, atoms numbered as in the SMILES, hydrogens last)

bond    length (Å)
C1-O2   1.421
O2-C3   1.372
C3-C4   1.512
C4-Cl5  1.775
C3-N6   1.519
N6=O7   1.202
C1-H8   1.089
C1-H9   1.085
C1-H10  1.092
C3-H11  1.098
C4-H12  1.085
C4-H13  1.087

angle      value (degrees)
C1-O2-C3   114.0
O2-C3-C4   110.0
O2-C3-N6   114.8
C4-C3-N6   105.2
C3-C4-Cl5  110.8
C3-N6-O7   113.4